Bonds broken and formed, calculated (gas phase, 298.15 K, bond dissociation enthalpies in kJ/mol, machine-learned potential, ±2 kJ/mol)

O=C(OCCO)C(O)C1CC1 + chlorine, ClCl → O=C(OCCO)C(O)(Cl)C1CC1 + hydrogen chloride, Cl; broken C-H in O=C(OCCO)C(O)C1CC1 337, Cl-Cl in chlorine, ClCl 242; formed C-Cl in O=C(OCCO)C(O)(Cl)C1CC1 286, H-Cl in hydrogen chloride, Cl 431; ΔH 579 - 717 = -138 kJ/mol

O=C(OCCO)C(O)Cl + chloromethane, CCl → CC(O)COC(=O)C(O)Cl + hydrogen chloride, Cl; broken C-H in O=C(OCCO)C(O)Cl 387, C-Cl in chloromethane, CCl 350; formed C-C in CC(O)COC(=O)C(O)Cl 356, H-Cl in hydrogen chloride, Cl 431; ΔH 737 - 787 = -50 kJ/mol

O=C(OCCc1ccccc1)C(O)Br + water, O → O=C(OCCO)C(O)Br + benzene, c1ccccc1; broken C-C in O=C(OCCc1ccccc1)C(O)Br 436, O-H in water, O 496; formed C-O in O=C(OCCO)C(O)Br 399, C-H in benzene, c1ccccc1 471; ΔH 932 - 870 = 62 kJ/mol

O=C(OCCc1ccccc1)C(O)C(F)(F)F + hydrogen, [H][H] → fluoroform, FC(F)F + O=C(CO)OCCc1ccccc1; broken C-C in O=C(OCCc1ccccc1)C(O)C(F)(F)F 338, H-H in hydrogen, [H][H] 435; formed C-H in fluoroform, FC(F)F 446, C-H in O=C(CO)OCCc1ccccc1 354; ΔH 773 - 800 = -27 kJ/mol